# Effects of one substituent, calculated (gas phase, 298.15 K, machine-learned potential, ±1.9 kJ/mol)

## Bond dissociation enthalpy

substituent: molecule | product | bond dissociation enthalpy (kJ/mol)
acetamido: CC(=O)NCOCC1CO1 | CC(=O)NC[O] + [CH2]C1CO1 | 354.4
amino: NCOCC1CO1 | NC[O] + [CH2]C1CO1 | 347.7
cyano: N#CCOCC1CO1 | N#CC[O] + [CH2]C1CO1 | 358.9
dimethylamino: CN(C)COCC1CO1 | CN(C)C[O] + [CH2]C1CO1 | 343.7
H: methoxymethyloxirane, COCC1CO1 | C[O] + [CH2]C1CO1 | 345.7
bromo: BrCOCC1CO1 | [O]CBr + [CH2]C1CO1 | 348.5
4-cyanophenyl: N#Cc1ccc(COCC2CO2)cc1 | N#Cc1ccc(C[O])cc1 + [CH2]C1CO1 | 351.6
cyanomethyl: N#CCCOCC1CO1 | N#CCC[O] + [CH2]C1CO1 | 350.1

H: CC(O)Cl | CC([O])Cl + [H] | 445.2
ethynyl: C#CCC(O)Cl | C#CCC([O])Cl + [H] | 450.6
carboxy: O=C(O)CC(O)Cl | [O]C(Cl)CC(=O)O + [H] | 456.4
hydroxymethyl: OCCC(O)Cl | [O]C(Cl)CCO + [H] | 448.1
4-cyanophenyl: N#Cc1ccc(CC(O)Cl)cc1 | N#Cc1ccc(CC([O])Cl)cc1 + [H] | 446.6
mercapto: OC(Cl)CS | [O]C(Cl)CS + [H] | 453.3
isopropenyl: C=C(C)CC(O)Cl | C=C(C)CC([O])Cl + [H] | 443.8
amino: NCC(O)Cl | NCC([O])Cl + [H] | 443.6

## Proton affinity

substituent: molecule | product | proton affinity (kJ/mol)
trimethylsilyl: C[Si](C)(C)COC=O | C[Si](C)(C)C[OH+]C=O | 744.5
propargyl: C#CCCOC=O | C#CCC[OH+]C=O | 728.7
isopropenyl: C=C(C)COC=O | C=C(C)C[OH+]C=O | 729.6
fluoromethyl: O=COCCF | O=C[OH+]CCF | 707.8
silyl: O=COC[SiH3] | O=C[OH+]C[SiH3] | 712.0
hydroxymethyl: O=COCCO | O=C[OH+]CCO | 738.9
ethyl: CCCOC=O | CCC[OH+]C=O | 724.7
phenyl: O=COCc1ccccc1 | O=C[OH+]Cc1ccccc1 | 742.3
isopropyl: CC(C)COC=O | CC(C)C[OH+]C=O | 729.6
dimethylphosphino: CP(C)COC=O | CP(C)C[OH+]C=O | 728.2
dihydroxyboryl: O=COCB(O)O | O=C[OH+]CB(O)O | 746.1
propynyl: CC#CCOC=O | CC#CC[OH+]C=O | 726.4
formyl: O=CCOC=O | O=CC[OH+]C=O | 724.8
cyanomethyl: N#CCCOC=O | N#CCC[OH+]C=O | 693.4
4-chlorophenyl: O=COCc1ccc(Cl)cc1 | O=C[OH+]Cc1ccc(Cl)cc1 | 731.4
trifluoromethoxy: O=COCOC(F)(F)F | O=C[OH+]COC(F)(F)F | 682.6
mercapto: O=COCS | O=C[OH+]CS | 705.3
difluoromethyl: O=COCC(F)F | O=C[OH+]CC(F)F | 690.9
4-(trifluoromethyl)phenyl: O=COCc1ccc(C(F)(F)F)cc1 | O=C[OH+]Cc1ccc(C(F)(F)F)cc1 | 716.2
ethynyl: C#CCOC=O | C#CC[OH+]C=O | 703.7
trifluoromethyl: O=COCC(F)(F)F | O=C[OH+]CC(F)(F)F | 665.7
4-fluorophenyl: O=COCc1ccc(F)cc1 | O=C[OH+]Cc1ccc(F)cc1 | 732.7
tert-butyl: CC(C)(C)COC=O | CC(C)(C)C[OH+]C=O | 734.4
cyclopropyl: O=COCC1CC1 | O=C[OH+]CC1CC1 | 736.2
cyano: N#CCOC=O | N#CC[OH+]C=O | 648.8
4-pyridyl: O=COCc1ccncc1 | O=C[OH+]Cc1ccncc1 | 712.7
allyl: C=CCCOC=O | C=CCC[OH+]C=O | 742.3
cyclobutyl: O=COCC1CCC1 | O=C[OH+]CC1CCC1 | 733.2
methyl: CCOC=O | CC[OH+]C=O | 716.6
vinyl: C=CCOC=O | C=CC[OH+]C=O | 725.1
benzyl: O=COCCc1ccccc1 | O=C[OH+]CCc1ccccc1 | 757.5
bromo: O=COCBr | O=C[OH+]CBr | 686.3
carboxy: O=COCC(=O)O | O=C[OH+]CC(=O)O | 713.5
4-cyanophenyl: N#Cc1ccc(COC=O)cc1 | N#Cc1ccc(C[OH+]C=O)cc1 | 707.7
fluoro: O=COCF | O=C[OH+]CF | 672.1
chloromethyl: O=COCCCl | O=C[OH+]CCCl | 717.1
4-methylphenyl: Cc1ccc(COC=O)cc1 | Cc1ccc(C[OH+]C=O)cc1 | 751.4
chloro: O=COCCl | O=C[OH+]CCl | 683.4
4-nitrophenyl: O=COCc1ccc([N+](=O)[O-])cc1 | O=C[OH+]Cc1ccc([N+](=O)[O-])cc1 | 704.7